Calculated positions (pm), a molecule relaxed and distorted. Atoms in the order of the SMILES, hydrogens last

C=C[C@@H](N/C=C\B(O)O)[N+](=O)[O-]

175 zJ higher:
21
positions
C -296.7 -207.7 19.9
C -193.9 -145.8 -32.7
C -145.9 -8.8 16.3
N -3.9 -10.4 28.0
C 59.2 89.2 93.4
C 192.5 124.2 89.4
B 279.7 48.4 -7.8
O 423.3 91.9 -23.0
O 248.8 -57.5 -88.2
N -186.6 85.3 -87.6
O -291.1 141.2 -69.0
O -110.2 105.0 -187.7
H -328.1 -304.7 -17.0
H -355.8 -162.1 102.1
H -145.5 -190.3 -114.0
H -188.7 14.9 105.5
H 50.7 -64.8 -37.2
H 0.1 143.4 157.3
H 220.5 200.0 150.8
H 443.6 169.1 33.2
H 317.0 -91.1 -140.0

Relaxed:
21
positions
C -298.0 -207.5 21.0
C -193.3 -146.4 -33.6
C -141.6 -15.3 15.8
N -1.9 -15.4 31.7
C 59.9 89.3 96.6
C 190.1 122.6 86.0
B 290.8 53.8 -8.2
O 421.6 91.7 -21.3
O 249.5 -51.9 -85.5
N -186.4 90.9 -88.8
O -290.4 150.3 -65.5
O -116.0 105.1 -187.0
H -333.5 -302.0 -17.0
H -350.7 -164.3 105.0
H -140.9 -189.0 -118.2
H -192.3 17.1 106.3
H 52.6 -59.9 -40.8
H -6.4 144.0 162.9
H 221.4 205.1 148.8
H 445.1 166.3 33.9
H 320.1 -84.2 -141.9